# Enthalpies of isomers of C9H10OS, computed (gas phase, 298.15 K, ±0.2 kcal/mol)

isomer: ΔH relative to the lowest isomer listed (kcal/mol)
- C#C/C=C\S[C@H](C=C)C(C)=O: 0.0
- C#C/C=C/S[C@H](C=C)C(C)=O: 1.0